# Acidities (computed, isolated molecules, 298.15 K, ±0.02 eV)

## CS(=O)(=O)C(Cl)CC1CCC1

ion formed                   atom  deprotonation enthalpy (eV)
CS(=O)(=O)[C-](Cl)CC1CCC1    C     15.566
[CH2-]S(=O)(=O)C(Cl)CC1CCC1  C     15.580

## CS(=O)C(Cl)CC(F)F

ion formed              atom  deprotonation enthalpy (eV)
CS(=O)[C-](Cl)CC(F)F    C     15.592
[CH2-]S(=O)C(Cl)CC(F)F  C     15.708

## CS(=O)C(Cl)CCc1ccccc1

ion formed                  atom  deprotonation enthalpy (eV)
CS(=O)[C-](Cl)CCc1ccccc1    C     15.789
[CH2-]S(=O)C(Cl)CCc1ccccc1  C     15.986

## CS(=O)C(Cl)CO

ion formed          atom  deprotonation enthalpy (eV)
CS(=O)C(Cl)C[O-]    O     15.459
CS(=O)[C-](Cl)CO    C     15.587
[CH2-]S(=O)C(Cl)CO  C     15.642

## CS(=O)CC(Cl)C(N)=O

ion formed               atom  deprotonation enthalpy (eV)
CS(=O)CC(Cl)C([NH-])=O   N     15.078
CS(=O)C[C-](Cl)C(N)=O    C     15.091
[CH2-]S(=O)CC(Cl)C(N)=O  C     15.521

## CS(=O)CC(Cl)C1CC1

ion formed              atom  deprotonation enthalpy (eV)
[CH2-]S(=O)CC(Cl)C1CC1  C     15.921